Vibrations of C=C[C@H]1CCN(C(=C)C(N)=O)[C@@H](NC(=O)CC(N)=O)[C@H]1NC, C14H23N5O3, calculated (isolated molecules, harmonic)

Frequencies (harmonic, cm-1): 19, 30, 37, 41, 55, 66, 83, 101, 113, 121, 132, 142, 168, 206, 224, 227, 235, 251, 273, 295, 300, 317, 333, 346, 382, 393, 424, 436, 497, 520, 529, 534, 548, 560, 588, 602, 620, 656, 675, 688, 692, 718, 731, 747, 749, 775, 810, 812, 843, 865, 900, 920, 931, 939, 957, 969, 983, 991, 1027, 1033, 1042, 1079, 1084, 1101, 1126, 1147, 1151, 1159, 1160, 1168, 1188, 1197, 1207, 1230, 1246, 1250, 1289, 1304, 1324, 1329, 1337, 1338, 1358, 1374, 1379, 1387, 1403, 1416, 1418, 1432, 1459, 1461, 1464, 1489, 1501, 1502, 1512, 1536, 1557, 1622, 1650, 1691, 1695, 1701, 1748, 1771, 2962, 2975, 3008, 3027, 3038, 3038, 3063, 3089, 3093, 3104, 3118, 3132, 3144, 3155, 3155, 3241, 3255, 3466, 3547, 3552, 3567, 3660, 3708
Zero-point energy: 239.1 kcal/mol
Entropy at 298.15 K (vibrations below 60 cm^-1 counted as 60): 661.1 J/(mol K)
Rotational constants (GHz): 0.337, 0.208, 0.147